# Conformers (calculated, gas phase, atoms numbered as in the SMILES, hydrogens last, machine-learned potential, ±0.004 eV)

## O/N=C(\N(c1nc(F)ns1)[C@@H](Cl)/C=N/O)C(F)(F)F

{"conformer": "1", "shape": "H20-O1-N2-C3 -179°; N2-C3-N4-C5 64°; C3-N4-C5-N6 -169°; C3-N4-C11-Cl12 95°; N4-C11-C13-N14 113°", "delta_e_ev": 0.000}
{"conformer": "2", "shape": "H20-O1-N2-C3 179°; N2-C3-N4-C5 -71°; C3-N4-C5-N6 179°; C3-N4-C11-Cl12 107°; N4-C11-C13-N14 113°", "delta_e_ev": 0.000}
{"conformer": "3", "shape": "H20-O1-N2-C3 179°; N2-C3-N4-C5 -127°; C3-N4-C5-N6 21°; C3-N4-C11-Cl12 111°; N4-C11-C13-N14 129°", "delta_e_ev": 0.038}
{"conformer": "4", "shape": "H20-O1-N2-C3 -179°; N2-C3-N4-C5 79°; C3-N4-C5-N6 -179°; C3-N4-C11-Cl12 -90°; N4-C11-C13-N14 -125°", "delta_e_ev": 0.060}
{"conformer": "5", "shape": "H20-O1-N2-C3 -179°; N2-C3-N4-C5 117°; C3-N4-C5-N6 165°; C3-N4-C11-Cl12 119°; N4-C11-C13-N14 114°", "delta_e_ev": 0.070}

## O/N=C/[C@@H](Cl)N(/C(=N/O)C(F)(F)F)c1nc(F)ns1

{"conformer": "1", "shape": "H20-O1-N2-C3 -180°; N2-C3-C4-Cl5 120°; C3-C4-N6-C7 -33°; C4-N6-C7-N8 -55°; C7-N8-O9-H23 178°", "delta_e_ev": 0.000}
{"conformer": "2", "shape": "H20-O1-N2-C3 180°; N2-C3-C4-Cl5 119°; C3-C4-N6-C7 -41°; C4-N6-C7-N8 -91°; C7-N8-O9-H23 180°", "delta_e_ev": 0.001}
{"conformer": "3", "shape": "H20-O1-N2-C3 -179°; N2-C3-C4-Cl5 -130°; C3-C4-N6-C7 105°; C4-N6-C7-N8 -38°; C7-N8-O9-H23 177°", "delta_e_ev": 0.013}
{"conformer": "4", "shape": "H20-O1-N2-C3 180°; N2-C3-C4-Cl5 120°; C3-C4-N6-C7 -79°; C4-N6-C7-N8 60°; C7-N8-O9-H23 -179°", "delta_e_ev": 0.022}
{"conformer": "5", "shape": "H20-O1-N2-C3 -179°; N2-C3-C4-Cl5 -1°; C3-C4-N6-C7 -56°; C4-N6-C7-N8 81°; C7-N8-O9-H23 179°", "delta_e_ev": 0.067}

## O/N=C\[C@@H](Cl)N(/C(=N/O)C(F)(F)F)c1nc(F)ns1

{"conformer": "1", "shape": "H20-O1-N2-C3 -179°; N2-C3-C4-Cl5 159°; C3-C4-N6-C7 -30°; C4-N6-C7-N8 -52°; C7-N8-O9-H23 178°", "delta_e_ev": 0.000}
{"conformer": "2", "shape": "H20-O1-N2-C3 -178°; N2-C3-C4-Cl5 162°; C3-C4-N6-C7 120°; C4-N6-C7-N8 -143°; C7-N8-O9-H23 -179°", "delta_e_ev": 0.005}
{"conformer": "3", "shape": "H20-O1-N2-C3 -180°; N2-C3-C4-Cl5 164°; C3-C4-N6-C7 134°; C4-N6-C7-N8 45°; C7-N8-O9-H23 -178°", "delta_e_ev": 0.009}
{"conformer": "4", "shape": "H20-O1-N2-C3 -180°; N2-C3-C4-Cl5 160°; C3-C4-N6-C7 127°; C4-N6-C7-N8 53°; C7-N8-O9-H23 -179°", "delta_e_ev": 0.009}
{"conformer": "5", "shape": "H20-O1-N2-C3 -179°; N2-C3-C4-Cl5 165°; C3-C4-N6-C7 -30°; C4-N6-C7-N8 -52°; C7-N8-O9-H23 180°", "delta_e_ev": 0.014}